**Molecules in contact, calculated (gas phase, best geometry found, against the relaxed molecules far apart, ±0.1 kcal/mol)**

pair: binding energy (kcal/mol) | closest contact
OC[C@@H](O)Cl with CBr: 3.5 | H···H 2.48 Å
N with CF: 3.0 | H···F 2.27 Å
C#CSC with C1CO1: 4.3 | H···O 2.47 Å
F[C@@H]1CS1 with c1ccccc1: 4.1 | H···C 2.73 Å
Clc1ccco1 with S: 2.7 | C···H 2.83 Å
ClC(Cl)Cl with O=CC=O: 4.3 | H···O 2.29 Å
C=CCC(=O)O with CC: 2.1 | H···H 2.14 Å
COC(=O)[SiH2]C with CSC: 5.4 | H···H 2.28 Å

15
OC[C@@H](O)Cl and CBr, binding energy 3.5 kcal/mol
O 0.5822 -0.9944 1.5120
C 0.4352 0.3658 1.8684
C -0.1252 1.1422 0.6988
O -1.3619 0.6072 0.3874
Cl -0.2485 2.8789 1.1715
H -0.3021 -1.3290 1.3421
H -0.2297 0.4926 2.7251
H 1.4202 0.7441 2.1248
H 0.5490 1.1273 -0.1553
H -1.5590 0.8058 -0.5342
C 0.2395 -1.3326 -2.1554
Br -0.4776 0.3261 -2.8656
H 1.0879 -1.6006 -2.7716
H -0.5447 -2.0758 -2.2208
H 0.5346 -1.1576 -1.1273

9
N and CF, binding energy 3.0 kcal/mol
N -1.0686 -0.0097 -1.4518
H -0.2317 0.5125 -1.2246
H -0.8467 -0.5837 -2.2541
H -1.7597 0.6607 -1.7604
C 0.7518 -0.1629 1.3871
F 1.2845 0.7184 0.4527
H 0.5845 0.3815 2.3126
H -0.1819 -0.5520 0.9924
H 1.4676 -0.9647 1.5462

15
C#CSC and C1CO1, binding energy 4.3 kcal/mol
C 0.6400 -3.2268 2.0877
C 0.4462 -2.3535 1.2728
S 0.2294 -1.1314 0.1317
C -1.5661 -0.9424 0.2229
H 0.8096 -3.9921 2.8031
H -1.8061 -0.1605 -0.4920
H -1.8589 -0.6416 1.2242
H -2.0518 -1.8729 -0.0531
C 1.1538 1.8036 -1.5780
C 0.4117 2.3410 -0.4420
O -0.2371 1.5156 -1.4151
H 1.3858 2.4490 -2.4142
H 1.8089 0.9564 -1.4248
H 0.5326 1.8785 0.5288
H 0.1020 3.3771 -0.4521